**Computed conformers (gas phase, atoms numbered as in the SMILES, hydrogens last, machine-learned potential, ±0.004 eV)**

COc1cccc(CCC=O)c1

conformer	shape	ΔE (eV)
1	C1-O2-C3-C4 179°; C6-C7-C8-C9 -88°; C7-C8-C9-C10 -77°; C8-C9-C10-O11 -11°	0.000
2	C1-O2-C3-C4 1°; C6-C7-C8-C9 92°; C7-C8-C9-C10 -179°; C8-C9-C10-O11 1°	0.018
3	C1-O2-C3-C4 0°; C6-C7-C8-C9 79°; C7-C8-C9-C10 -179°; C8-C9-C10-O11 1°	0.019
4	C1-O2-C3-C4 1°; C6-C7-C8-C9 93°; C7-C8-C9-C10 -77°; C8-C9-C10-O11 -13°	0.026

C[Si](C)(C)c1ccccc1Cc1ccc(NO)nn1

conformer	shape	ΔE (eV)
1	C1-Si2-C5-C6 22°; C9-C10-C11-C12 109°; C10-C11-C12-C13 -41°; C14-C15-N16-O17 -37°; C15-N16-O17-H38 127°	0.000
2	C1-Si2-C5-C6 95°; C9-C10-C11-C12 -108°; C10-C11-C12-C13 40°; C14-C15-N16-O17 -37°; C15-N16-O17-H38 127°	0.001
3	C1-Si2-C5-C6 -7°; C9-C10-C11-C12 90°; C10-C11-C12-C13 -15°; C14-C15-N16-O17 -37°; C15-N16-O17-H38 127°	0.023
4	C1-Si2-C5-C6 -117°; C9-C10-C11-C12 -60°; C10-C11-C12-C13 -59°; C14-C15-N16-O17 37°; C15-N16-O17-H38 -127°	0.037